## Computed conformers (gas phase, atoms numbered as in the SMILES, hydrogens last, from a machine-learned potential, ±0.4 kJ/mol)

### C1Cc2n[nH]nc2[C@@H](N[C@@H]2CC[C@@H]3OCN[C@H]32)C1

conformer	shape	energy above the lowest (kJ/mol)
1	C7-C8-N9-C10 37°; C8-N9-C10-C11 -177°	0.00
2	C7-C8-N9-C10 -167°; C8-N9-C10-C11 174°	0.00
3	C7-C8-N9-C10 -156°; C8-N9-C10-C11 -178°	2.20
4	C7-C8-N9-C10 -163°; C8-N9-C10-C11 -89°	2.75
5	C7-C8-N9-C10 -159°; C8-N9-C10-C11 -85°	2.85

### C1Cc2n[nH]nc2[C@@H](N[C@@H]2CC[C@H]3OCN[C@H]23)C1

conformer	shape	energy above the lowest (kJ/mol)
1	C7-C8-N9-C10 -140°; C8-N9-C10-C11 -173°	0.00
2	C7-C8-N9-C10 -135°; C8-N9-C10-C11 -173°	1.26
3	C7-C8-N9-C10 -139°; C8-N9-C10-C11 -166°	4.37
4	C7-C8-N9-C10 -167°; C8-N9-C10-C11 -98°	5.72

### C1Cc2nn[nH]c2CCO1

conformer	shape	energy above the lowest (kJ/mol)
1	differs in other angles	0.00
2	differs in other angles	15.00

### C1Cc2nnc3c(c2CN1)CSCO3

conformer	shape	energy above the lowest (kJ/mol)
1	differs in other angles	0.00
2	differs in other angles	1.12
3	differs in other angles	15.05
4	differs in other angles	15.34
5	differs in other angles	17.38

### C1Cc2nnsc2[C@@H](CC[C@]23CCNC[C@@H]2N3)C1

conformer	shape	energy above the lowest (kJ/mol)
1	C7-C8-C9-C10 73°; C8-C9-C10-C11 -63°; C9-C10-C11-C12 -78°	0.00
2	C7-C8-C9-C10 -176°; C8-C9-C10-C11 178°; C9-C10-C11-C12 -87°	3.26
3	C7-C8-C9-C10 60°; C8-C9-C10-C11 -179°; C9-C10-C11-C12 -90°	4.11
4	C7-C8-C9-C10 -70°; C8-C9-C10-C11 -57°; C9-C10-C11-C12 -80°	4.86
5	C7-C8-C9-C10 -171°; C8-C9-C10-C11 61°; C9-C10-C11-C12 -101°	8.16

### C1Cc2nnsc2[C@@H](CC[C@]23CCNC[C@H]2N3)C1

conformer	shape	energy above the lowest (kJ/mol)
1	C7-C8-C9-C10 -74°; C8-C9-C10-C11 -57°; C9-C10-C11-C12 -56°	0.00
2	C7-C8-C9-C10 62°; C8-C9-C10-C11 -168°; C9-C10-C11-C12 -64°	0.45
3	C7-C8-C9-C10 -170°; C8-C9-C10-C11 61°; C9-C10-C11-C12 61°	1.72
4	C7-C8-C9-C10 -77°; C8-C9-C10-C11 -177°; C9-C10-C11-C12 -65°	3.10
5	C7-C8-C9-C10 -169°; C8-C9-C10-C11 54°; C9-C10-C11-C12 56°	3.84